Heats of reaction, computed (isolated molecules, 298.15 K, ±0.02 eV)

| reaction | heat of reaction (eV) |
| --- | --- |
| OCc1ncco1 + nitric acid (O[N+](=O)[O-]) → O=[N+]([O-])c1coc(CO)n1 + water (O) | -1.035 |
| OCc1ncco1 + chlorine (ClCl) → OCc1nc(Cl)co1 + hydrogen chloride (Cl) | -1.124 |
| OCc1ncco1 + chlorine (ClCl) → OC(Cl)c1ncco1 + hydrogen chloride (Cl) | -1.340 |
| OCc1ncco1 → O=Cc1ncco1 + hydrogen ([H][H]) | 0.856 |
| OCc1ncco1 + methane (C) → methanol (CO) + Cc1ncco1 | 0.154 |
| OCc1ncco1 + chlorine (ClCl) → OCc1ncc(Cl)o1 + hydrogen chloride (Cl) | -1.080 |
| OCc1ncco1 + nitric acid (O[N+](=O)[O-]) → O=[N+]([O-])c1cnc(CO)o1 + water (O) | -0.947 |
| Oc1coc(C2CC2)n1 + chlorine (ClCl) → Oc1coc(C2CC2Cl)n1 + hydrogen chloride (Cl) | -1.187 |
| Oc1coc(C2CC2)n1 + hydrogen ([H][H]) → CCCc1nc(O)co1 | -1.540 |
| Oc1coc(C2CC2)n1 + nitric acid (O[N+](=O)[O-]) → O=[N+]([O-])c1oc(C2CC2)nc1O + water (O) | -1.256 |
| Oc1coc(C2CC2)n1 + chlorine (ClCl) → Oc1nc(C2CC2)oc1Cl + hydrogen chloride (Cl) | -1.059 |
| Oc1coc(C2CC2)n1 + chlorine (ClCl) → Oc1coc(C2(Cl)CC2)n1 + hydrogen chloride (Cl) | -1.092 |
| Oc1coc(C2CC2)n1 + hydrogen ([H][H]) → CC(C)c1nc(O)co1 | -1.582 |
| Oc1coc(O)n1 + chlorine (ClCl) → Oc1nc(O)c(Cl)o1 + hydrogen chloride (Cl) | -1.035 |
| Oc1coc(O)n1 + nitric acid (O[N+](=O)[O-]) → O=[N+]([O-])c1oc(O)nc1O + water (O) | -1.236 |